Calculated bond lengths and angles (gas phase, atoms numbered as in the SMILES, hydrogens last):

**O=C(O)C[C@H]1CC[C@@H](F)CC1**

bond: length (Å)
O1=C2: 1.203
C2-O3: 1.350
C2-C4: 1.503
C4-C5: 1.520
C5-C6: 1.526
C6-C7: 1.525
C7-C8: 1.514
C8-F9: 1.402
C8-C10: 1.514
C10-C11: 1.524
C11-C5: 1.527

angle: value (degrees)
O1-C2-O3: 122.3
O1-C2-C4: 126.1
O3-C2-C4: 111.6
C2-C4-C5: 113.5
C4-C5-C6: 110.5
C4-C5-C11: 111.2
C6-C5-C11: 109.9
C5-C6-C7: 111.5
C6-C7-C8: 111.5
C7-C8-F9: 108.1
C7-C8-C10: 112.3
F9-C8-C10: 108.3
C8-C10-C11: 111.6
C10-C11-C5: 111.5

**O=C(O)C[C@H]1CC[C@H](F)CC1**

bond: length (Å)
O1=C2: 1.203
C2-O3: 1.350
C2-C4: 1.504
C4-C5: 1.520
C5-C6: 1.528
C6-C7: 1.526
C7-C8: 1.511
C8-F9: 1.395
C8-C10: 1.512
C10-C11: 1.526
C11-C5: 1.527

angle: value (degrees)
O1-C2-O3: 122.3
O1-C2-C4: 126.0
O3-C2-C4: 111.7
C2-C4-C5: 113.3
C4-C5-C6: 111.5
C4-C5-C11: 110.6
C6-C5-C11: 110.1
C5-C6-C7: 111.4
C6-C7-C8: 110.2
C7-C8-F9: 109.3
C7-C8-C10: 111.8
F9-C8-C10: 109.1
C8-C10-C11: 110.2
C10-C11-C5: 111.5

**CC(=O)C[C@@H](B(O)O)c1ccccc1**

bond: length (Å)
C1-C2: 1.498
C2=O3: 1.219
C2-C4: 1.514
C4-C5: 1.551
C5-B6: 1.594
B6-O7: 1.364
B6-O8: 1.354
C5-C9: 1.515
C9:C10: 1.397
C10:C11: 1.390
C11:C12: 1.391
C12:C13: 1.390
C13:C14: 1.392
C14:C9: 1.396

angle: value (degrees)
C1-C2-O3: 121.3
C1-C2-C4: 117.5
O3-C2-C4: 121.1
C2-C4-C5: 112.7
C4-C5-B6: 115.2
C4-C5-C9: 109.8
B6-C5-C9: 112.5
C5-B6-O7: 115.9
C5-B6-O8: 125.2
O7-B6-O8: 118.9
C5-C9-C10: 120.1
C5-C9-C14: 121.5
C10-C9-C14: 118.3
C9-C10-C11: 121.0